Calculated reaction enthalpies from bond strengths (isolated molecules, 298.15 K, bond dissociation enthalpies in kJ/mol, ±3 kJ/mol)

CC(C)(C)c1ccc(CN)cc1N + methane, C -> neopentane, CC(C)(C)C + NCc1cccc(N)c1: ΔH -5.6 kJ/mol
  broken: C-C in CC(C)(C)c1ccc(CN)cc1N 397.0, C-H in methane, C 438.0
  formed: C-C in neopentane, CC(C)(C)C 366.4, C-H in NCc1cccc(N)c1 474.2

CCc1cc(Cc2ccccc2)ccc1C#N + methane, C -> toluene, Cc1ccccc1 + CCc1cc(C)ccc1C#N: ΔH 11.0 kJ/mol
  broken: C-C in CCc1cc(Cc2ccccc2)ccc1C#N 377.0, C-H in methane, C 438.0
  formed: C-C in toluene, Cc1ccccc1 431.1, C-H in CCc1cc(C)ccc1C#N 372.9